## Enthalpies of homolysis, calculated (gas phase, 298.15 K, some bonds left out, ±2 kJ/mol)

### CSCC(=O)OCCc1ccccc1

bond,radicals formed,enthalpy of homolysis (kJ/mol)
C-S,C[S] + [CH2]C(=O)OCCc1ccccc1,290
C-S,[CH3] + O=C(C[S])OCCc1ccccc1,318
C-C,[CH2]OC(=O)CSC + [CH2]c1ccccc1,331
C-C,[CH2]SC + O=[C]OCCc1ccccc1,359
C-H,CS[CH]C(=O)OCCc1ccccc1 + [H],364
C-O,CSCC([O])=O + [CH2]Cc1ccccc1,371
C-H,CSCC(=O)OC[CH]c1ccccc1 + [H],377
C-H,[CH2]SCC(=O)OCCc1ccccc1 + [H],399
C-H,CSCC(=O)O[CH]Cc1ccccc1 + [H],418
C-O,CSC[C]=O + [O]CCc1ccccc1,422
C-C,[CH2]COC(=O)CSC + [c]1ccccc1,439
C-H,CSCC(=O)OCCc1[c]cccc1 + [H],469
C-H,CSCC(=O)OCCc1c[c]ccc1 + [H],471
C-H,CSCC(=O)OCCc1cc[c]cc1 + [H],472

### CSCC(=O)OCOC(C)=O

bond,radicals formed,enthalpy of homolysis (kJ/mol)
C-S,C[S] + [CH2]C(=O)OCOC(C)=O,288
C-S,[CH3] + CC(=O)OCOC(=O)C[S],316
C-C,[CH2]SC + CC(=O)OCO[C]=O,358
C-H,CS[CH]C(=O)OCOC(C)=O + [H],360
C-O,CSCC([O])=O + [CH2]OC(C)=O,367
C-O,[CH2]OC(=O)CSC + CC([O])=O,377
C-H,[CH2]SCC(=O)OCOC(C)=O + [H],397
C-C,CSCC(=O)OCO[C]=O + [CH3],401
C-O,CSC[C]=O + CC(=O)OC[O],403
C-O,CSCC(=O)OC[O] + C[C]=O,406
C-H,[CH2]C(=O)OCOC(=O)CSC + [H],418
C-H,CSCC(=O)O[CH]OC(C)=O + [H],424

### CSCC(=O)OCS

bond,radicals formed,enthalpy of homolysis (kJ/mol)
C-S,C[S] + [CH2]C(=O)OCS,285
C-S,[CH2]OC(=O)CSC + [SH],312
C-S,[CH3] + O=C(C[S])OCS,315
C-O,CSCC([O])=O + [CH2]S,336
C-C,[CH2]SC + O=[C]OCS,358
C-H,CS[CH]C(=O)OCS + [H],358
S-H,CSCC(=O)OC[S] + [H],367
C-H,[CH2]SCC(=O)OCS + [H],396
C-H,CSCC(=O)O[CH]S + [H],405
C-O,CSC[C]=O + [O]CS,413

### CSCC(=O)OC[N+](=O)[O-]

bond,radicals formed,enthalpy of homolysis (kJ/mol)
C-N,[CH2]OC(=O)CSC + O=[N+][O-],246
C-S,C[S] + [CH2]C(=O)OC[N+](=O)[O-],285
C-S,[CH3] + O=C(C[S])OC[N+](=O)[O-],316
C-O,CSCC([O])=O + [CH2][N+](=O)[O-],354
C-H,CS[CH]C(=O)OC[N+](=O)[O-] + [H],355
C-C,[CH2]SC + O=[C]OC[N+](=O)[O-],370
C-H,[CH2]SCC(=O)OC[N+](=O)[O-] + [H],398
C-O,CSC[C]=O + [O]C[N+](=O)[O-],412
C-H,CSCC(=O)O[CH][N+](=O)[O-] + [H],416

### CSCOC(=O)CC#N

bond,radicals formed,enthalpy of homolysis (kJ/mol)
C-S,C[S] + [CH2]OC(=O)CC#N,307
C-S,[CH3] + N#CCC(=O)OC[S],312
C-C,CSCO[C]=O + [CH2]C#N,348
C-O,[CH2]SC + N#CCC([O])=O,351
C-H,CSCOC(=O)[CH]C#N + [H],384
C-H,CS[CH]OC(=O)CC#N + [H],397
C-H,[CH2]SCOC(=O)CC#N + [H],405
C-O,CSC[O] + N#CC[C]=O,412
C-C,[CH2]C(=O)OCSC + [C]#N,475

### CSCOC(=O)CC(=O)OO

bond,radicals formed,enthalpy of homolysis (kJ/mol)
O-O,CSCOC(=O)CC([O])=O + [OH],194
C-S,C[S] + [CH2]OC(=O)CC(=O)OO,307
C-S,[CH3] + O=C(CC(=O)OC[S])OO,311
C-O,CSCOC(=O)C[C]=O + [O]O,342
C-O,[CH2]SC + [O]C(=O)CC(=O)OO,351
C-C,CSCO[C]=O + [CH2]C(=O)OO,363
C-H,CS[CH]OC(=O)CC(=O)OO + [H],398
C-H,[CH2]SCOC(=O)CC(=O)OO + [H],400
O-H,CSCOC(=O)CC(=O)O[O] + [H],405
C-H,CSCOC(=O)[CH]C(=O)OO + [H],406
C-O,CSC[O] + O=[C]CC(=O)OO,411

### CSCOC(=O)CC(C)(C)C

bond,radicals formed,enthalpy of homolysis (kJ/mol)
C-S,C[S] + [CH2]OC(=O)CC(C)(C)C,305
C-S,[CH3] + CC(C)(C)CC(=O)OC[S],310
C-O,[CH2]SC + CC(C)(C)CC([O])=O,340
C-C,[CH2]C(=O)OCSC + C[C](C)C,352
C-C,CSCOC(=O)C[C](C)C + [CH3],364
C-C,CSCO[C]=O + [CH2]C(C)(C)C,396
C-H,[CH2]SCOC(=O)CC(C)(C)C + [H],397
C-H,CS[CH]OC(=O)CC(C)(C)C + [H],399
C-H,CSCOC(=O)[CH]C(C)(C)C + [H],403
C-O,CSC[O] + CC(C)(C)C[C]=O,408
C-H,[CH2]C(C)(C)CC(=O)OCSC + [H],430

### CSCOC(=O)CC=O

bond,radicals formed,enthalpy of homolysis (kJ/mol)
C-S,C[S] + [CH2]OC(=O)CC=O,305
C-S,[CH3] + O=CCC(=O)OC[S],310
C-C,[CH2]C(=O)OCSC + [CH]=O,327
C-O,[CH2]SC + [O]C(=O)CC=O,347
C-C,CSCO[C]=O + [CH2]C=O,354
C-H,CSCOC(=O)C[C]=O + [H],376
C-H,CSCOC(=O)[CH]C=O + [H],385
C-H,CS[CH]OC(=O)CC=O + [H],399
C-H,[CH2]SCOC(=O)CC=O + [H],399
C-O,CSC[O] + O=[C]CC=O,409